## Enthalpies of isomers of C6H10O3, computed (isolated molecules, 298.15 K, ±0.8 kJ/mol)

| isomer | relative enthalpy (kJ/mol) |
| --- | --- |
| CO[C@@H]1C[C@@H]1OC(C)=O | 8.5 |
| CO[C@@H]1C[C@H]1OC(C)=O | 0.0 |